**Reaction enthalpies from bond strengths, calculated (gas phase, 298.15 K, bond dissociation enthalpies in kJ/mol, ±1.8 kJ/mol)**

C#CCC=NC + Cl → CCl + C#CCC=N
Broken: C-N in C#CCC=NC 315, Cl-H in Cl 431
Formed: C-Cl in CCl 350, N-H in C#CCC=N 382
ΔH = 746 - 732 = 14 kJ/mol

C#CCC=NCN + [H][H] → C=NCN + C#CC
Broken: C-C in C#CCC=NCN 327, H-H in [H][H] 435
Formed: C-H in C=NCN 405, C-H in C#CC 383
ΔH = 762 - 788 = -26 kJ/mol